## Calculated reaction energies (gas phase, 298.15 K, ±3 kJ/mol)

reaction: type, heat of reaction (kJ/mol)
- CC(C)(C)C1CCCC(O)O1 -> CC(C)(C)C1CCCC(=O)O1 + [H][H] (hydrogen): loss of hydrogen from the alcohol, 34
- CC(C)(C)C1CCCC(O)O1 + C (methane) -> CC (ethane) + CC(C)C1CCCC(O)O1: exchange of groups with methane, 20
- CC(C)(C)C1CCCC(O)O1 + ClCl (chlorine) -> CC(C)(C)C1OC(O)CCC1Cl + Cl (hydrogen chloride): chlorination of a saturated carbon, -120
- CC(C)(C)C1CCCC(O)O1 + ClCl (chlorine) -> CC(C)(C)C1CC(Cl)CC(O)O1 + Cl (hydrogen chloride): chlorination of a saturated carbon, -134
- CC(C)(C)C1CCCC(O)O1 + C (methane) -> CC(C)C (isobutane) + CC1CCCC(O)O1: exchange of groups with methane, 15
- CC(C)(C)C1CCCC(O)O1 -> CC(C)(C)C1CCC=CO1 + O (water): loss of water, 58
- CC(C)(C)C1CCCC(S(C)(=O)=O)O1 + C (methane) -> CC(C)C (isobutane) + CC1CCCC(S(C)(=O)=O)O1: exchange of groups with methane, 16
- CC(C)(C)C1CCCC(S(C)(=O)=O)O1 + C (methane) -> CC (ethane) + CC(C)C1CCCC(S(C)(=O)=O)O1: exchange of groups with methane, 20
- CC(C)(C)C1CCCC(S(C)(=O)=O)O1 + ClCl (chlorine) -> CC(C)(C)C1CC(Cl)CC(S(C)(=O)=O)O1 + Cl (hydrogen chloride): chlorination of a saturated carbon, -130
- CC(C)(C)C1CCCC(S(C)(=O)=O)O1 + ClCl (chlorine) -> CC(C)(CCl)C1CCCC(S(C)(=O)=O)O1 + Cl (hydrogen chloride): chlorination of a saturated carbon, -123
- CC(C)(C)C1CCCC(S)O1 + C (methane) -> CC (ethane) + CC(C)C1CCCC(S)O1: exchange of groups with methane, 21
- CC(C)(C)C1CCCC(S)O1 + C (methane) -> CC(C)C (isobutane) + CC1CCCC(S)O1: exchange of groups with methane, 15
- CC(C)(C)C1CCCC(S)O1 + ClCl (chlorine) -> CC(C)(C)C1(Cl)CCCC(S)O1 + Cl (hydrogen chloride): chlorination of a saturated carbon, -139
- CC(C)(C)C1CCCC(S)O1 + ClCl (chlorine) -> CC(C)(C)C1CCC(Cl)C(S)O1 + Cl (hydrogen chloride): chlorination of a saturated carbon, -124
- CC(C)C1CCCC(Br)O1 -> CC(C)C1CCC=CO1 + Br (hydrogen bromide): loss of hydrogen bromide, 72
- CC(C)C1CCCC(Br)O1 + N (ammonia) -> CC(C)C1CCCC(N)O1 + Br (hydrogen bromide): exchange of bromine for amino, 4
- CC(C)C1CCCC(Br)O1 + ClCl (chlorine) -> CC(C)C1CC(Cl)CC(Br)O1 + Cl (hydrogen chloride): chlorination of a saturated carbon, -131
- CC(C)C1CCCC(Br)O1 + Cl (hydrogen chloride) -> CC(C)C1CCCC(Cl)O1 + Br (hydrogen bromide): exchange of bromine for chlorine, 8
- CC(C)C1CCCC(Br)O1 + C (methane) -> CC (ethane) + CCC1CCCC(Br)O1: exchange of groups with methane, 14
- CC(C)C1CCCC(Br)O1 + ClCl (chlorine) -> CC(C)(Cl)C1CCCC(Br)O1 + Cl (hydrogen chloride): chlorination of a saturated carbon, -137
- CC(C)C1CCCC(C(C)C)O1 + C (methane) -> CC1CCCC(C(C)C)O1 + CCC (propane): exchange of groups with methane, 16
- CC(C)C1CCCC(C(C)C)O1 + ClCl (chlorine) -> CC(C)C1CC(Cl)CC(C(C)C)O1 + Cl (hydrogen chloride): chlorination of a saturated carbon, -133
- CC(C)C1CCCC(C(C)C)O1 + ClCl (chlorine) -> CC(C)C1CCCC(C(C)CCl)O1 + Cl (hydrogen chloride): chlorination of a saturated carbon, -120
- CC(C)C1CCCC(C(C)C)O1 + C (methane) -> CC (ethane) + CCC1CCCC(C(C)C)O1: exchange of groups with methane, 15
- CC(C)C1CCCC(C(F)(F)F)O1 + ClCl (chlorine) -> CC(C)C1(Cl)CCCC(C(F)(F)F)O1 + Cl (hydrogen chloride): chlorination of a saturated carbon, -145
- CC(C)C1CCCC(C(F)(F)F)O1 + C (methane) -> CC1CCCC(C(C)C)O1 + FC(F)F (fluoroform): exchange of groups with methane, 24
- CC(C)C1CCCC(C(F)(F)F)O1 + ClCl (chlorine) -> CC(CCl)C1CCCC(C(F)(F)F)O1 + Cl (hydrogen chloride): chlorination of a saturated carbon, -120